## Calculated reaction energies (isolated molecules, 298.15 K, machine-learned potential, ±3 kJ/mol)

reaction	type	ΔH (kJ/mol)
ON=Cn1cccn1 + chlorine, ClCl -> ON=Cn1cc(Cl)cn1 + hydrogen chloride, Cl	chlorination of the aromatic ring	-106
C=CCCOCOCC + water, O -> CCOCOCCCCO	addition of water to the C=C bond	-33
CC(=O)OC1CCC(=O)CC1 + chlorine, ClCl -> CC(=O)OC1CCC(=O)C(Cl)C1 + hydrogen chloride, Cl	chlorination of a saturated carbon	-116
Sc1cnc(Cc2ccccc2)nc1 + chlorine, ClCl -> Sc1cnc(Cc2ccc(Cl)cc2)nc1 + hydrogen chloride, Cl	chlorination of the aromatic ring	-124
C=C(C)C1CC(=O)NC1=O + chlorine, ClCl -> C=C(C)C1(Cl)CC(=O)NC1=O + hydrogen chloride, Cl	chlorination of a saturated carbon	-108
NC1COC(=O)C1S + chlorine, ClCl -> NC1C(Cl)OC(=O)C1S + hydrogen chloride, Cl	chlorination of a saturated carbon	-130